**Heats of reaction, calculated (gas phase, 298.15 K, machine-learned potential, ±0.6 kcal/mol)**

reaction	type	ΔH (kcal/mol)	ΔG (kcal/mol)	log10 K
NCc1cc(S)on1 + ClCl (chlorine) = NC(Cl)c1cc(S)on1 + Cl (hydrogen chloride)	chlorination of a saturated carbon	-31.8	-31.1	22.8
NCc1cc(S)on1 + O[N+](=O)[O-] (nitric acid) = NCc1noc(S)c1[N+](=O)[O-] + O (water)	nitration of the aromatic ring with nitric acid	-28.3	-25.1	18.4
NCc1cc(S)on1 + ClCl (chlorine) = NCc1noc(S)c1Cl + Cl (hydrogen chloride)	chlorination of the aromatic ring	-25.7	-24.7	18.1
COCC(=O)NCBr + ClCl (chlorine) = O=C(COCCl)NCBr + Cl (hydrogen chloride)	chlorination of a saturated carbon	-30.7	-29.7	21.7
COCC(=O)NCBr + C (methane) = CCOC + O=CNCBr	exchange of groups with methane	10.1	8.1	-5.9
COCC(=O)NCBr + C (methane) = CC(=O)NCBr + COC (dimethyl ether)	exchange of groups with methane	5.6	3.5	-2.6
COCC(=O)NCBr + ClCl (chlorine) = COC(Cl)C(=O)NCBr + Cl (hydrogen chloride)	chlorination of a saturated carbon	-29.8	-28.9	21.2
COCC(=O)NCBr + N (ammonia) = COCC(=O)NCN + Br (hydrogen bromide)	exchange of bromine for amino	1.6	2.2	-1.6
COCC(=O)NCBr + Cl (hydrogen chloride) = COCC(=O)NCCl + Br (hydrogen bromide)	exchange of bromine for chlorine	2.1	2.0	-1.5
COCC(=O)NCBr + O (water) = COCC(=O)O + NCBr	hydrolysis of the C(=O)-N bond	5.2	3.9	-2.9